Geometry and vibrations, calculated (gas phase, Å, at the energy minimum)

CC(C)[C@H]1C[C@@H](NC(=O)c2ccccc2)S1, C13H17NOS

33
CC(C)[C@H]1C[C@@H](NC(=O)c2ccccc2)S1
C -0.94 4.25 -1.99
C -1.41 2.80 -1.95
C -2.78 2.65 -2.60
C -1.45 2.29 -0.53
C -1.66 0.78 -0.32
C -0.63 0.62 0.81
N 0.21 -0.53 0.77
C 0.39 -1.35 1.84
O -0.24 -1.23 2.88
C 1.41 -2.43 1.66
C 1.28 -3.57 2.46
C 2.19 -4.61 2.35
C 3.25 -4.51 1.45
C 3.40 -3.37 0.67
C 2.48 -2.33 0.77
S 0.16 2.23 0.36
H -0.89 4.62 -3.02
H 0.05 4.36 -1.55
H -1.63 4.89 -1.43
H -0.69 2.19 -2.50
H -2.76 2.99 -3.63
H -3.12 1.61 -2.59
H -3.52 3.25 -2.06
H -2.16 2.88 0.06
H -2.67 0.46 -0.08
H -1.31 0.24 -1.21
H -1.07 0.66 1.80
H 0.74 -0.69 -0.07
H 0.45 -3.61 3.16
H 2.07 -5.49 2.96
H 3.96 -5.32 1.37
H 4.23 -3.28 -0.01
H 2.63 -1.44 0.18

Frequencies (harmonic, cm-1): 16, 29, 35, 54, 86, 110, 158, 172, 206, 230, 242, 264, 307, 334, 337, 385, 410, 417, 432, 472, 498, 525, 570, 625, 660, 702, 714, 718, 746, 808, 862, 865, 884, 926, 930, 939, 947, 978, 995, 996, 1012, 1018, 1048, 1073, 1097, 1108, 1132, 1143, 1172, 1175, 1187, 1202, 1208, 1243, 1246, 1279, 1294, 1316, 1329, 1353, 1356, 1377, 1399, 1406, 1422, 1481, 1487, 1492, 1499, 1511, 1516, 1524, 1553, 1630, 1653, 1738, 3022, 3027, 3030, 3044, 3053, 3100, 3104, 3106, 3111, 3114, 3140, 3176, 3187, 3198, 3208, 3215, 3641
Zero-point energy: 728.2 kJ/mol
Entropy at 298.15 K (vibrations below 60 cm^-1 counted as 60): 533.2 J/(mol K)
Rotational constants (GHz): 1.286, 0.178, 0.172

CC(C)[C@H]1C[C@H](NC[C@@H]2OCC[C@H]2NO)CC[C@@H]2SCC[C@@H]21, C17H32N2O2S

54
CC(C)[C@H]1C[C@H](NC[C@@H]2OCC[C@H]2NO)CC[C@@H]2SCC[C@@H]21
C 2.97 1.52 1.34
C 1.58 1.49 1.97
C 0.76 2.68 1.48
C 0.83 0.15 1.77
C 0.48 -0.08 0.30
C -0.44 -1.27 -0.01
N -1.26 -0.95 -1.19
C -0.50 -0.86 -2.43
C -1.38 -0.25 -3.49
O -0.72 -0.25 -4.74
C -1.46 0.65 -5.55
C -1.80 1.83 -4.64
C -1.76 1.22 -3.23
N -3.04 1.27 -2.55
O -3.22 2.64 -2.12
C -1.39 -1.61 1.13
C -0.73 -2.20 2.40
C 0.79 -2.36 2.33
S 1.36 -3.39 3.73
C 2.50 -2.13 4.38
C 1.96 -0.81 3.85
C 1.58 -1.03 2.39
H 2.92 1.41 0.26
H 3.62 0.73 1.73
H 3.45 2.47 1.55
H 1.70 1.62 3.04
H 1.20 3.61 1.83
H -0.27 2.64 1.84
H 0.72 2.73 0.39
H -0.11 0.26 2.32
H -0.05 0.80 -0.07
H 1.40 -0.16 -0.28
H 0.18 -2.16 -0.23
H -1.96 -1.68 -1.30
H -0.12 -1.83 -2.78
H 0.36 -0.21 -2.28
H -2.32 -0.83 -3.58
H -0.84 0.91 -6.41
H -2.37 0.16 -5.90
H -1.05 2.62 -4.74
H -2.78 2.25 -4.85
H -0.98 1.69 -2.62
H -2.90 0.77 -1.67
H -4.08 2.86 -2.47
H -1.95 -0.70 1.38
H -2.13 -2.32 0.75
H -0.97 -1.60 3.28
H -1.15 -3.19 2.59
H 1.05 -2.90 1.42
H 3.51 -2.31 4.01
H 2.50 -2.18 5.46
H 2.71 -0.02 3.97
H 1.07 -0.52 4.42
H 2.51 -1.19 1.83

Frequencies (harmonic, cm-1): 8, 23, 28, 34, 56, 63, 79, 108, 131, 136, 164, 177, 184, 202, 211, 234, 239, 242, 249, 272, 278, 291, 300, 313, 359, 381, 404, 411, 453, 458, 476, 506, 519, 552, 560, 584, 600, 656, 660, 719, 776, 801, 825, 828, 835, 851, 867, 890, 900, 920, 925, 930, 954, 963, 972, 982, 993, 1011, 1016, 1019, 1027, 1034, 1057, 1059, 1076, 1092, 1102, 1111, 1123, 1131, 1137, 1149, 1156, 1167, 1184, 1186, 1203, 1208, 1214, 1225, 1232, 1236, 1242, 1256, 1266, 1289, 1298, 1303, 1304, 1320, 1321, 1323, 1330, 1340, 1350, 1352, 1364, 1365, 1370, 1376, 1382, 1390, 1392, 1396, 1405, 1410, 1416, 1420, 1425, 1437, 1484, 1488, 1491, 1492, 1493, 1498, 1498, 1504, 1506, 1512, 1514, 1519, 1520, 1525, 2950, 2966, 2991, 3006, 3010, 3012, 3019, 3025, 3030, 3031, 3033, 3037, 3041, 3047, 3057, 3065, 3080, 3083, 3084, 3096, 3096, 3100, 3104, 3106, 3109, 3112, 3121, 3122, 3137, 3455, 3486, 3842
Zero-point energy: 1280.2 kJ/mol
Entropy at 298.15 K (vibrations below 60 cm^-1 counted as 60): 666.9 J/(mol K)
Rotational constants (GHz): 0.464, 0.117, 0.107

CC(C)[C@H]1C[C@@H](NC[C@H]2OCC[C@H]2NO)CC[C@@H]2SCC[C@@H]21, C17H32N2O2S

54
CC(C)[C@H]1C[C@@H](NC[C@H]2OCC[C@H]2NO)CC[C@@H]2SCC[C@@H]21
C -0.55 -3.73 -0.58
C -1.04 -3.10 0.72
C -2.53 -2.79 0.62
C -0.19 -1.88 1.11
C -0.47 -0.67 0.20
C 0.75 0.19 -0.10
N 0.43 1.04 -1.24
C 1.58 1.73 -1.82
C 1.18 2.44 -3.10
O 0.67 1.45 -4.00
C -0.41 2.02 -4.73
C -1.12 2.89 -3.72
C 0.05 3.51 -2.96
N -0.36 3.89 -1.62
O 0.77 4.52 -0.97
C 1.19 1.05 1.08
C 1.43 0.32 2.39
C 0.14 -0.18 3.05
S 0.34 -0.30 4.87
C 0.19 -2.11 4.93
C 0.39 -2.57 3.50
C -0.34 -1.57 2.61
H 0.51 -4.00 -0.51
H -1.12 -4.62 -0.82
H -0.66 -3.04 -1.42
H -0.91 -3.85 1.50
H -2.92 -2.34 1.53
H -3.09 -3.71 0.44
H -2.74 -2.11 -0.21
H 0.86 -2.17 0.95
H -1.26 -0.05 0.61
H -0.84 -1.04 -0.76
H 1.59 -0.49 -0.35
H 0.05 0.46 -1.98
H 2.40 1.04 -2.05
H 1.96 2.48 -1.12
H 2.07 2.90 -3.54
H -0.03 2.62 -5.56
H -1.01 1.21 -5.13
H -1.71 2.28 -3.04
H -1.77 3.64 -4.16
H 0.38 4.43 -3.45
H -0.46 3.02 -1.10
H 0.41 5.37 -0.72
H 2.11 1.58 0.81
H 0.43 1.83 1.23
H 1.92 1.01 3.08
H 2.13 -0.52 2.26
H -0.64 0.56 2.88
H -0.80 -2.38 5.29
H 0.94 -2.50 5.61
H 1.46 -2.55 3.25
H 0.03 -3.59 3.36
H -1.41 -1.62 2.87

Frequencies (harmonic, cm-1): 16, 26, 34, 43, 70, 77, 79, 112, 134, 154, 173, 188, 206, 215, 221, 235, 244, 256, 275, 276, 287, 311, 324, 332, 337, 376, 416, 423, 446, 448, 463, 486, 543, 550, 580, 597, 611, 651, 711, 754, 767, 784, 793, 831, 851, 857, 878, 894, 899, 916, 926, 928, 938, 962, 967, 970, 978, 998, 1004, 1022, 1035, 1036, 1053, 1062, 1070, 1083, 1097, 1108, 1111, 1120, 1128, 1142, 1152, 1171, 1184, 1196, 1198, 1212, 1216, 1219, 1226, 1236, 1248, 1260, 1275, 1285, 1287, 1304, 1306, 1309, 1316, 1327, 1334, 1335, 1346, 1353, 1358, 1365, 1367, 1372, 1389, 1392, 1394, 1399, 1404, 1407, 1410, 1415, 1420, 1427, 1481, 1486, 1491, 1491, 1492, 1493, 1502, 1502, 1508, 1514, 1515, 1516, 1528, 1543, 2911, 2965, 2992, 2998, 3018, 3019, 3023, 3024, 3029, 3029, 3034, 3036, 3041, 3058, 3060, 3060, 3067, 3077, 3080, 3083, 3097, 3101, 3107, 3108, 3113, 3117, 3118, 3123, 3130, 3422, 3496, 3838
Zero-point energy: 1280.8 kJ/mol
Entropy at 298.15 K (vibrations below 60 cm^-1 counted as 60): 656.8 J/(mol K)
Rotational constants (GHz): 0.414, 0.131, 0.109

CC(C)[C@H]1C[C@@H](NC[C@H]2OCC[C@@H]2NO)CC[C@H]2SCC[C@H]21, C17H32N2O2S

54
CC(C)[C@H]1C[C@@H](NC[C@H]2OCC[C@@H]2NO)CC[C@H]2SCC[C@H]21
C 2.74 -2.27 2.26
C 1.26 -2.47 2.56
C 1.01 -3.89 3.04
C 0.29 -2.04 1.43
C 0.43 -0.55 1.13
C -0.89 0.20 0.91
N -0.58 1.45 0.23
C -1.54 2.51 0.44
C -1.13 3.75 -0.32
O 0.15 4.16 0.16
C 0.79 4.85 -0.91
C 0.44 4.03 -2.14
C -0.98 3.53 -1.84
N -1.99 4.20 -2.66
O -2.00 5.60 -2.31
C -1.92 -0.59 0.12
C -1.36 -1.37 -1.07
C -0.92 -2.79 -0.71
S -0.52 -3.73 -2.23
C 1.27 -3.78 -1.90
C 1.51 -2.78 -0.78
C 0.33 -2.93 0.17
H 3.32 -2.33 3.19
H 2.95 -1.31 1.80
H 3.12 -3.05 1.60
H 1.01 -1.80 3.39
H -0.05 -4.06 3.25
H 1.57 -4.09 3.96
H 1.33 -4.63 2.31
H -0.70 -2.20 1.87
H 1.05 -0.40 0.24
H 0.96 -0.06 1.95
H -1.32 0.40 1.91
H 0.32 1.80 0.54
H -1.66 2.76 1.50
H -2.52 2.19 0.07
H -1.86 4.55 -0.15
H 1.85 4.89 -0.68
H 0.39 5.86 -0.99
H 1.12 3.18 -2.22
H 0.48 4.60 -3.07
H -1.08 2.47 -2.08
H -2.90 3.87 -2.36
H -1.90 6.02 -3.16
H -2.68 0.11 -0.24
H -2.45 -1.28 0.78
H -0.53 -0.81 -1.52
H -2.12 -1.45 -1.85
H -1.76 -3.29 -0.24
H 1.55 -4.79 -1.59
H 1.80 -3.53 -2.82
H 1.54 -1.77 -1.20
H 2.47 -2.96 -0.31
H 0.33 -3.97 0.51

Frequencies (harmonic, cm-1): 16, 22, 30, 49, 54, 85, 88, 127, 133, 141, 151, 197, 202, 213, 229, 243, 255, 259, 266, 284, 288, 306, 314, 324, 340, 379, 403, 418, 449, 463, 492, 514, 543, 575, 603, 631, 658, 674, 700, 708, 761, 788, 802, 815, 830, 845, 866, 874, 897, 916, 925, 932, 937, 951, 964, 972, 985, 988, 1002, 1010, 1019, 1028, 1055, 1056, 1062, 1082, 1095, 1102, 1116, 1121, 1126, 1137, 1144, 1152, 1172, 1176, 1192, 1199, 1205, 1216, 1229, 1232, 1240, 1250, 1263, 1273, 1292, 1296, 1302, 1311, 1322, 1326, 1340, 1344, 1346, 1357, 1358, 1366, 1367, 1379, 1384, 1390, 1399, 1400, 1401, 1406, 1411, 1415, 1421, 1426, 1482, 1484, 1490, 1491, 1492, 1493, 1502, 1503, 1507, 1509, 1510, 1515, 1521, 1524, 2926, 2968, 2992, 3004, 3021, 3024, 3028, 3030, 3033, 3034, 3037, 3043, 3049, 3054, 3060, 3062, 3070, 3077, 3080, 3085, 3088, 3102, 3104, 3106, 3115, 3118, 3121, 3132, 3135, 3460, 3514, 3839
Zero-point energy: 1280.7 kJ/mol
Entropy at 298.15 K (vibrations below 60 cm^-1 counted as 60): 656.0 J/(mol K)
Rotational constants (GHz): 0.415, 0.121, 0.108

CC(C)[C@H]1C[C@H](NCc2cnc3nc[nH]c3n2)[C@H](C)CS1, C15H23N5S

44
CC(C)[C@H]1C[C@H](NCc2cnc3nc[nH]c3n2)[C@H](C)CS1
C 0.40 2.30 -1.11
C 0.97 2.25 0.31
C 1.88 3.45 0.54
C -0.15 2.23 1.36
C -1.29 1.24 1.08
C -0.85 -0.22 1.10
N -1.90 -1.14 0.62
C -2.08 -1.12 -0.82
C -0.92 -1.77 -1.52
C -0.34 -2.95 -1.02
N 0.69 -3.59 -1.58
C 1.13 -3.01 -2.69
N 2.17 -3.41 -3.50
C 2.20 -2.50 -4.45
N 1.25 -1.52 -4.32
C 0.54 -1.83 -3.19
N -0.47 -1.18 -2.64
C -0.36 -0.68 2.48
C -1.46 -0.71 3.54
C 0.83 0.17 2.92
S 0.47 1.94 3.05
H 1.21 2.47 -1.83
H -0.31 3.13 -1.21
H -0.10 1.38 -1.40
H 1.56 1.34 0.41
H 2.71 3.44 -0.17
H 2.29 3.45 1.55
H 1.33 4.38 0.39
H -0.58 3.23 1.41
H -1.73 1.47 0.10
H -2.08 1.39 1.82
H -0.01 -0.34 0.41
H -2.77 -0.93 1.08
H -2.19 -0.11 -1.25
H -2.99 -1.67 -1.05
H -0.74 -3.37 -0.11
H 2.90 -2.50 -5.27
H 1.10 -0.74 -4.93
H 0.01 -1.70 2.35
H -2.29 -1.33 3.22
H -1.07 -1.13 4.46
H -1.83 0.29 3.76
H 1.67 0.03 2.23
H 1.17 -0.12 3.91

Frequencies (harmonic, cm-1): 15, 19, 33, 72, 75, 94, 132, 158, 175, 211, 222, 231, 248, 252, 269, 274, 318, 332, 341, 371, 380, 394, 401, 422, 444, 447, 486, 497, 519, 569, 588, 632, 641, 655, 678, 694, 730, 739, 786, 815, 821, 822, 842, 877, 887, 925, 932, 933, 939, 943, 974, 984, 991, 993, 1018, 1052, 1078, 1082, 1089, 1092, 1115, 1150, 1154, 1170, 1190, 1195, 1229, 1230, 1248, 1259, 1268, 1284, 1286, 1287, 1321, 1330, 1339, 1349, 1354, 1367, 1371, 1380, 1392, 1402, 1404, 1412, 1416, 1419, 1421, 1471, 1485, 1494, 1496, 1498, 1504, 1510, 1511, 1516, 1518, 1526, 1535, 1606, 1641, 2994, 3014, 3021, 3023, 3026, 3026, 3035, 3040, 3045, 3046, 3064, 3082, 3094, 3097, 3101, 3110, 3114, 3126, 3127, 3202, 3256, 3530, 3669
Zero-point energy: 990.1 kJ/mol
Entropy at 298.15 K (vibrations below 60 cm^-1 counted as 60): 595.6 J/(mol K)
Rotational constants (GHz): 0.468, 0.173, 0.149

CC(C)[C@H]1C[C@H](NCc2cnc3nc[nH]c3n2)[C@@H](C)CS1, C15H23N5S

44
CC(C)[C@H]1C[C@H](NCc2cnc3nc[nH]c3n2)[C@@H](C)CS1
C 3.72 3.40 0.80
C 2.23 3.10 0.82
C 1.71 3.25 2.25
C 1.93 1.70 0.26
C 0.45 1.35 0.30
C 0.09 -0.04 -0.22
N 0.74 -1.03 0.65
C 0.29 -2.41 0.49
C -1.20 -2.60 0.57
C -1.84 -2.67 1.83
N -3.16 -2.78 2.00
C -3.84 -2.81 0.86
N -5.20 -2.91 0.69
C -5.36 -2.90 -0.60
N -4.19 -2.81 -1.32
C -3.19 -2.75 -0.39
N -1.89 -2.65 -0.58
C 0.49 -0.26 -1.68
C -0.35 0.58 -2.63
C 1.99 -0.05 -1.87
S 2.53 1.63 -1.46
H 4.27 2.67 1.40
H 4.14 3.37 -0.21
H 3.91 4.39 1.21
H 1.72 3.82 0.18
H 0.62 3.21 2.30
H 2.11 2.47 2.89
H 2.02 4.21 2.66
H 2.50 0.96 0.84
H -0.11 2.11 -0.26
H 0.10 1.41 1.34
H -1.01 -0.13 -0.17
H 0.59 -0.75 1.62
H 0.63 -2.79 -0.47
H 0.78 -3.00 1.27
H -1.23 -2.65 2.73
H -6.31 -2.97 -1.10
H -4.09 -2.79 -2.31
H 0.29 -1.31 -1.91
H -0.14 0.31 -3.66
H -0.14 1.64 -2.51
H -1.41 0.41 -2.45
H 2.27 -0.20 -2.91
H 2.55 -0.75 -1.26

Frequencies (harmonic, cm-1): 13, 23, 30, 45, 59, 80, 126, 146, 175, 182, 205, 215, 242, 251, 259, 279, 296, 326, 350, 358, 372, 392, 406, 436, 455, 467, 488, 489, 501, 532, 565, 634, 654, 676, 693, 713, 729, 757, 779, 810, 824, 842, 854, 888, 892, 909, 930, 932, 933, 941, 964, 974, 985, 1001, 1006, 1041, 1062, 1088, 1088, 1102, 1131, 1147, 1157, 1178, 1189, 1198, 1205, 1213, 1239, 1255, 1268, 1287, 1298, 1308, 1343, 1345, 1350, 1354, 1359, 1369, 1375, 1390, 1399, 1404, 1406, 1408, 1414, 1417, 1424, 1459, 1474, 1489, 1492, 1498, 1500, 1509, 1511, 1517, 1519, 1523, 1527, 1606, 1640, 2955, 3012, 3024, 3028, 3031, 3033, 3035, 3037, 3055, 3063, 3076, 3098, 3103, 3104, 3108, 3115, 3123, 3124, 3128, 3167, 3254, 3503, 3669
Zero-point energy: 989.4 kJ/mol
Entropy at 298.15 K (vibrations below 60 cm^-1 counted as 60): 605.0 J/(mol K)
Rotational constants (GHz): 0.617, 0.135, 0.125